# Calculated vibrations (gas phase, harmonic)

## CCC[C@@](O)(OC)c1ccc(C(F)(F)F)cc1, C12H15F3O2

Frequencies (harmonic, cm-1): 6, 37, 49, 69, 91, 96, 126, 138, 154, 207, 239, 242, 250, 272, 309, 329, 361, 397, 410, 411, 425, 451, 500, 518, 587, 604, 619, 642, 668, 726, 752, 770, 798, 860, 865, 880, 920, 966, 984, 1000, 1014, 1038, 1063, 1089, 1102, 1125, 1140, 1150, 1176, 1184, 1188, 1198, 1206, 1210, 1237, 1261, 1313, 1327, 1338, 1339, 1360, 1403, 1414, 1420, 1440, 1474, 1487, 1501, 1503, 1509, 1519, 1524, 1558, 1631, 1670, 3024, 3034, 3035, 3044, 3073, 3090, 3107, 3111, 3118, 3153, 3189, 3206, 3210, 3226, 3815
Zero-point energy: 160.5 kcal/mol
Entropy at 298.15 K (vibrations below 60 cm^-1 counted as 60): 554.7 J/(mol K)
Rotational constants (GHz): 0.783, 0.239, 0.212

## C=COC/C=C/c1ccc([N+](=O)[O-])cc1, C11H11NO3

Frequencies (harmonic, cm-1): 28, 36, 54, 61, 72, 148, 159, 201, 215, 265, 266, 331, 364, 417, 447, 498, 533, 539, 622, 641, 692, 708, 713, 753, 811, 837, 840, 846, 875, 885, 955, 983, 990, 995, 1000, 1000, 1033, 1050, 1098, 1123, 1135, 1201, 1229, 1250, 1271, 1302, 1325, 1344, 1354, 1358, 1385, 1420, 1443, 1453, 1507, 1535, 1581, 1646, 1650, 1680, 1716, 2994, 3026, 3164, 3183, 3184, 3190, 3199, 3211, 3234, 3235, 3277
Zero-point energy: 126.9 kcal/mol
Entropy at 298.15 K (vibrations below 60 cm^-1 counted as 60): 498.4 J/(mol K)
Rotational constants (GHz): 2.950, 0.181, 0.171

## C=COC/C=C\c1ccc([N+](=O)[O-])cc1, C11H11NO3

Frequencies (harmonic, cm-1): 32, 38, 62, 75, 84, 139, 176, 217, 259, 272, 306, 351, 388, 423, 444, 524, 554, 567, 601, 638, 687, 710, 720, 742, 781, 820, 838, 858, 872, 894, 965, 985, 990, 993, 1004, 1012, 1034, 1035, 1099, 1126, 1133, 1203, 1215, 1234, 1251, 1286, 1333, 1345, 1349, 1385, 1398, 1433, 1447, 1457, 1528, 1535, 1582, 1646, 1648, 1678, 1697, 3025, 3071, 3155, 3182, 3183, 3189, 3204, 3208, 3234, 3236, 3276
Zero-point energy: 127.3 kcal/mol
Entropy at 298.15 K (vibrations below 60 cm^-1 counted as 60): 491.1 J/(mol K)
Rotational constants (GHz): 1.099, 0.300, 0.246